## Enthalpies of isomers of C11H16N4O5, calculated (gas phase, 298.15 K, from a machine-learned potential, ±1.3 kJ/mol)

isomer: ΔH relative to the lowest isomer listed (kJ/mol)
- CC(=O)[C@@]12C[C@H](O)C[C@@H]3[C@@H]([N+](=O)[O-])N[C@@]31NCN2C=O: 0.0
- CC(=O)[C@@]12C[C@@H](O)C[C@@H]3[C@H]([N+](=O)[O-])N[C@]31NCN2C=O: 10.8
- CC(=O)[C@@]12C[C@@H](O)C[C@H]3[C@H]([N+](=O)[O-])N[C@@]31NCN2C=O: 236.0